**Heats of reaction (computed, gas phase, 298.15 K, machine-learned potential, ±0.7 kcal/mol)**

reaction	ΔH (kcal/mol)	ΔG (kcal/mol)
CN(C)c1ccc(C(=O)O)cc1O -> CN(C)c1ccccc1O + O=C=O (carbon dioxide)	-3.7	-14.5
CN(C)c1ccc(C(=O)O)cc1O + O[N+](=O)[O-] (nitric acid) -> CN(C)c1cc([N+](=O)[O-])c(C(=O)O)cc1O + O (water)	-23.7	-22.2
ClC=CCc1ccco1 + C (methane) -> C=CCl (vinyl chloride) + CCc1ccco1 (2-ethylfuran)	4.5	2.4
ClC=CCc1ccco1 + O[N+](=O)[O-] (nitric acid) -> O=[N+]([O-])c1ccc(CC=CCl)o1 + O (water)	-26.1	-24.4